Isomers (computed, gas phase, 298.15 K)

**C12H21N5O5Si (±1 kcal/mol)**

isomer	enthalpy above the lowest of these (kcal/mol)
COC[C@]1(N)CCc2nn([Si](C)(C)C)nc2[C@@]1(C(=O)O)[N+](=O)[O-]	10.2
CO[C@H]1C[C@H]([Si](C)(C)C)[C@](NC(C)=O)(C(=O)Oc2nnno2)N1	0.0

**C9H8ClNO3 (±0.6 kcal/mol)**

isomer	enthalpy above the lowest of these (kcal/mol)
O=C1NC(=O)[C@H](c2ccco2)[C@H]1CCl	17.3
O=C(N[C@H](Cl)C(=O)O)c1ccccc1	4.6
CC(=O)N(C(=O)O)c1ccc(Cl)cc1	0.0
O=C(O)N(c1ccc(Cl)cc1)[C@H]1CO1	39.4

**C9H9N (±0.5 kcal/mol)**

isomer	enthalpy above the lowest of these (kcal/mol)
N[C@H]1C=C1c1ccccc1	55.9
Cc1ccc(C#N)c(C)c1	0.0
C#CC/N=C/C=C/C#CC	104.6
C#Cc1cccnc1CC	40.4
C#CCC=C=CCCC#N	85.9

**C13H23BrN2O3S (±0.3 kcal/mol)**

isomer	enthalpy above the lowest of these (kcal/mol)
CC(C)([C@H](S)Br)[C@@]1(NC(=O)C2CCCCC2)O[C@@H]1NO	0.0
CC(C)([C@H](S)Br)[C@]1(NC(=O)C2CCCCC2)O[C@H]1NO	2.6
CC(C)([C@H](S)Br)[C@@]1(NC(=O)C2CCCCC2)O[C@H]1NO	7.8
CC(C)([C@H](S)Br)[C@]1(NC(=O)C2CCCCC2)O[C@@H]1NO	3.3

**C16H20O3 (±0.3 kcal/mol)**

isomer	enthalpy above the lowest of these (kcal/mol)
O=C(C[C@@H]1CC[C@H](O)CC1)c1cccc2c1CCO2	0.0
O=C(C[C@@H]1CC[C@@H](O)CC1)c1cccc2c1CCO2	2.2

**C12H17N (±0.6 kcal/mol)**

isomer	enthalpy above the lowest of these (kcal/mol)
C=C[C@H](C#CC)N/C=C/C1CCC1	87.9
C/C(=C\N(C)C)Cc1ccccc1	21.9
CC(C)[C@H]1N[C@@H]1Cc1ccccc1	19.6
C/C(=C\Cc1ccccc1)N(C)C	21.3
Cc1ccc(C(=N)CC(C)C)cc1	0.0
C=C[C@H](N/C=C\C#CC)C1CCC1	80.2
C/C=C/N(C)Cc1ccc(C)cc1	17.9
CN(C)/C=C/CCc1ccccc1	21.0
CN(C)C/C=C/Cc1ccccc1	25.1
C=C[C@H](CC#N)C[C@@H](C=C)C1CC1	52.1
N[C@H](CCc1ccccc1)C1CC1	19.0
C=CCC[C@H](N)Cc1ccccc1	13.0

**C11H16N2 (±0.2 kcal/mol)**

isomer	enthalpy above the lowest of these (kcal/mol)
c1cc2c([nH]1)C[C@H]1CCNC[C@@H]1C2	0.0
c1cc2c([nH]1)C[C@H]1CCNC[C@H]1C2	1.7

**C7H9NO2S (±0.2 kcal/mol)**

isomer	enthalpy above the lowest of these (kcal/mol)
C[S@](=O)[C@@H]1CN1c1ccco1	0.0
C[S@](=O)[C@H]1CN1c1ccco1	0.3